## Geometry (calculated, isolated molecules, Å, at the energy minimum)

11
C4H5NS
H -1.6748 0.6290 -1.2559
H -0.1721 1.8419 0.0482
S 0.5971 -1.8011 0.2943
C -0.1070 -0.2565 -0.1087
H -0.9723 -0.8277 -1.9778
C 1.4323 1.0494 1.2369
H 1.5668 -1.3416 1.0971
H -2.0601 -0.9714 -0.6027
N 2.3385 1.1033 1.9589
C 0.3254 0.9330 0.3517
C -1.2738 -0.3583 -1.0419

Structure: C/C(S)=C/C#N

11
C4H5NS
H 1.7996 -1.1133 0.3762
C -0.1649 -0.4585 -0.1370
S -0.7845 -2.0262 -0.6069
C -0.9567 0.5455 0.2803
N 0.0072 2.8447 0.9617
H 1.6702 0.6242 0.0546
H 1.6339 -0.5407 -1.2794
C -0.4198 1.8115 0.6544
C 1.3240 -0.3593 -0.2506
H -2.0290 0.4352 0.3488
H -2.0797 -1.7630 -0.4019

Structure: C/C(S)=C\C#N

39
C15H18N2O3S
S 3.5351 0.8477 0.5251
C 0.5599 3.9743 2.2094
C -1.0508 2.5045 0.9340
H 1.6272 3.9991 1.9862
C -1.5605 1.2559 0.5703
H 1.1726 -3.5364 -1.3337
O 2.4659 -1.9988 0.4855
O -1.4021 -1.1609 0.8225
C -0.8654 -2.7979 -2.8970
C 0.4746 1.4670 2.4470
H -1.4672 3.3920 0.4745
H -3.2214 -1.0852 -0.1516
N 3.3079 2.3889 0.0104
C -1.0236 0.1096 1.1421
H -2.9007 -3.0681 -1.3794
C 0.3851 -2.9603 -0.8519
H 0.4380 4.1929 3.2704
C -0.0224 2.6346 1.8580
H 0.0248 -3.1990 -3.3791
O 0.7995 -1.5457 -0.9579
C -2.0479 -2.7969 -0.7563
H 0.3892 -0.6826 2.5376
C -0.0163 0.2204 2.1017
H -1.8059 -0.6842 -1.1477
C 2.2164 0.2019 -0.3386
C 1.5991 1.2092 -1.0350
N -0.8491 -3.1655 -1.4931
H 0.3228 -3.2074 0.2032
C 2.2621 2.4339 -0.7972
H -0.8790 -1.7158 -3.0651
H -2.3609 1.1973 -0.1520
H 1.2758 1.5362 3.1719
H -1.7413 -3.2355 -3.3733
H 0.7229 1.0782 -1.6481
H 0.0777 4.7702 1.6445
C -2.1759 -1.3368 -0.3533
H 1.9752 3.3871 -1.2179
C 1.8588 -1.2242 -0.2178
H -2.1003 -3.3996 0.1517

Structure: Cc1ccc(OCCN(C)COC(=O)c2ccns2)cc1